# Conformers, computed (gas phase, atoms numbered as in the SMILES, hydrogens last, from a machine-learned potential, ±0.4 kJ/mol)

## O=C[C@]1(OC(=O)c2cnn[nH]2)CCCN[C@@H]2CCCC[C@@H]2C1

conformer	shape	ΔE (kJ/mol)
1	O1-C2-C3-O4 -158°; C2-C3-O4-C5 54°; C3-O4-C5-O6 -7°; O4-C5-C7-C8 -2°; N15 on C16 equatorial; C22 on C21 axial	0.0
2	O1-C2-C3-O4 -158°; C2-C3-O4-C5 54°; C3-O4-C5-O6 -7°; O4-C5-C7-C8 179°; N15 on C16 equatorial; C22 on C21 axial	0.8
3	O1-C2-C3-O4 154°; C2-C3-O4-C5 -53°; C3-O4-C5-O6 5°; O4-C5-C7-C8 2°; N15 on C16 equatorial; C22 on C21 axial	2.4
4	O1-C2-C3-O4 -28°; C2-C3-O4-C5 -56°; C3-O4-C5-O6 -3°; O4-C5-C7-C8 175°; N15 on C16 equatorial; C22 on C21 axial	4.8
5	O1-C2-C3-O4 -33°; C2-C3-O4-C5 -54°; C3-O4-C5-O6 -3°; O4-C5-C7-C8 0°; N15 on C16 equatorial; C22 on C21 axial	6.3

## O=C[C@]1(OC(F)(F)F)[C@H](O)C[C@]23CCCCN[C@H]2NC[C@H]31

conformer	shape	ΔE (kJ/mol)
1	O1-C2-C3-O4 -155°; C2-C3-O4-C5 69°; C3-O4-C5-F6 -19°; C3-C9-O10-H24 89°	0.0
2	O1-C2-C3-O4 177°; C2-C3-O4-C5 -76°; C3-O4-C5-F6 32°; C3-C9-O10-H24 -59°; hydrogen bond O10-H···O1 2.15 Å	1.1
3	O1-C2-C3-O4 1°; C2-C3-O4-C5 -76°; C3-O4-C5-F6 17°; C3-C9-O10-H24 81°	6.5
4	O1-C2-C3-O4 -152°; C2-C3-O4-C5 72°; C3-O4-C5-F6 -24°; C3-C9-O10-H24 176°	6.6
5	O1-C2-C3-O4 1°; C2-C3-O4-C5 66°; C3-O4-C5-F6 -4°; C3-C9-O10-H24 156°	17.3

## O=C[C@]1(OC(F)(F)F)[C@H](O)C[C@@]23CCCCN[C@H]2NC[C@H]31

conformer	shape	ΔE (kJ/mol)
1	O1-C2-C3-O4 -140°; C2-C3-O4-C5 58°; C3-O4-C5-F6 52°; C3-C9-O10-H24 79°	0.0
2	O1-C2-C3-O4 -142°; C2-C3-O4-C5 57°; C3-O4-C5-F6 -70°; C3-C9-O10-H24 147°	5.4
3	O1-C2-C3-O4 147°; C2-C3-O4-C5 -74°; C3-O4-C5-F6 47°; C3-C9-O10-H24 -66°; hydrogen bond O10-H···O1 2.22 Å	6.2
4	O1-C2-C3-O4 -11°; C2-C3-O4-C5 -76°; C3-O4-C5-F6 30°; C3-C9-O10-H24 -173°	6.9
5	O1-C2-C3-O4 -139°; C2-C3-O4-C5 60°; C3-O4-C5-F6 -65°; C3-C9-O10-H24 172°	8.0

## O=C[C@]1(OC(F)(F)F)[C@H]2CN[C@@H]3NCCCC[C@@]32C[C@H]1O

conformer	shape	ΔE (kJ/mol)
1	O1-C2-C3-O4 -140°; C2-C3-O4-C5 59°; C3-O4-C5-F6 51°; C19-C20-O21-H40 63°; hydrogen bond O21-H···N11 1.89 Å	0.0
2	O1-C2-C3-O4 158°; C2-C3-O4-C5 -25°; C3-O4-C5-F6 -34°; C19-C20-O21-H40 60°	0.6
3	O1-C2-C3-O4 -147°; C2-C3-O4-C5 30°; C3-O4-C5-F6 148°; C19-C20-O21-H40 -168°	2.3
4	O1-C2-C3-O4 -120°; C2-C3-O4-C5 -48°; C3-O4-C5-F6 77°; C19-C20-O21-H40 44°; hydrogen bond O21-H···N11 1.90 Å	7.1
5	O1-C2-C3-O4 -17°; C2-C3-O4-C5 -57°; C3-O4-C5-F6 111°; C19-C20-O21-H40 65°; hydrogen bond O21-H···N11 1.87 Å	13.9

## O=C[C@]1(OC(F)(F)F)CC[C@H](Br)OC1

conformer	shape	ΔE (kJ/mol)
1	O1-C2-C3-O4 -159°; C2-C3-O4-C5 74°; C3-O4-C5-F6 -41°; C2 on C3 equatorial; O4 on C3 axial; Br12 on C11 axial	0.0
2	O1-C2-C3-O4 12°; C2-C3-O4-C5 79°; C3-O4-C5-F6 -158°; C2 on C3 equatorial; O4 on C3 axial; Br12 on C11 axial	9.5
3	O1-C2-C3-O4 -161°; C2-C3-O4-C5 74°; C3-O4-C5-F6 -35°	17.5
4	O1-C2-C3-O4 152°; C2-C3-O4-C5 -73°; C3-O4-C5-F6 -81°	18.8
5	O1-C2-C3-O4 -152°; C2-C3-O4-C5 -162°; C3-O4-C5-F6 -164°	22.7

## O=C[C@]1(S(=O)(=O)c2nc[nH]n2)CCCCC[C@@H]1CCCO

conformer	shape	ΔE (kJ/mol)
1	O1-C2-C3-S4 -146°; C2-C3-S4-O5 177°; C3-S4-C7-N8 -70°; C16-C17-C18-C19 88°; C17-C18-C19-C20 -173°	0.0
2	O1-C2-C3-S4 -151°; C2-C3-S4-O5 180°; C3-S4-C7-N8 103°; C16-C17-C18-C19 85°; C17-C18-C19-C20 -172°	4.4
3	O1-C2-C3-S4 146°; C2-C3-S4-O5 -178°; C3-S4-C7-N8 -106°; C16-C17-C18-C19 79°; C17-C18-C19-C20 80°	5.1
4	O1-C2-C3-S4 134°; C2-C3-S4-O5 48°; C3-S4-C7-N8 69°; C16-C17-C18-C19 56°; C17-C18-C19-C20 65°	5.4
5	O1-C2-C3-S4 -137°; C2-C3-S4-O5 -59°; C3-S4-C7-N8 -62°; C16-C17-C18-C19 103°; C17-C18-C19-C20 -61°	13.1